Reaction thermochemistry, calculated (isolated molecules, 298.15 K, ±0.8 kcal/mol)

reaction: heat of reaction (kcal/mol); ΔG (kcal/mol)
C=Cc1cccc(CC)n1 + water, O = CCc1cccc(CCO)n1: -9.5; 2.1
C=Cc1cccc(CC)n1 + 1,3-butadiene, C=CC=C = CCc1cccc(C2CC=CCC2)n1: -38.1; -23.3
C=Cc1cccc(CC)n1 + water, O = CCc1cccc(C(C)O)n1: -11.7; -0.3
C=Cc1cccc(CC)n1 + bromine, BrBr = CCc1cccc(C(Br)CBr)n1: -27.2; -15.7
C=Cc1cccc(CC)n1 + hydrogen, [H][H] = CCc1cccc(CC)n1: -28.3; -20.0
C=Cc1cccc(CC)n1 + chlorine, ClCl = C=Cc1cccc(C(C)Cl)n1 + hydrogen chloride, Cl: -30.0; -29.0
C=Cc1cccc(CC)n1 + hydrogen chloride, Cl = CCc1cccc(C(C)Cl)n1: -14.3; -3.5
C=Cc1cccc(CC)n1 + chlorine, ClCl = C=Cc1cccc(CCCl)n1 + hydrogen chloride, Cl: -29.1; -28.3
C=Cc1cccc(Cc2ccccc2)n1 + nitric acid, O[N+](=O)[O-] = C=Cc1cccc(Cc2ccccc2[N+](=O)[O-])n1 + water, O: -28.8; -26.7
C=Cc1cccc(Cc2ccccc2)n1 + hydrogen chloride, Cl = ClCCc1cccc(Cc2ccccc2)n1: -13.5; -2.7
C=Cc1cccc(Cc2ccccc2)n1 + hydrogen chloride, Cl = CC(Cl)c1cccc(Cc2ccccc2)n1: -14.2; -3.3
C=Cc1cccc(Cc2ccccc2)n1 + nitric acid, O[N+](=O)[O-] = C=Cc1ccc([N+](=O)[O-])c(Cc2ccccc2)n1 + water, O: -27.0; -25.2
C=Cc1cccc(Cc2ccccc2)n1 + water, O = CC(O)c1cccc(Cc2ccccc2)n1: -11.4; 0.1
C=Cc1cccc(Cc2ccccc2)n1 + water, O = OCCc1cccc(Cc2ccccc2)n1: -9.2; 2.4
C=Cc1cccc(Cc2ccccc2)n1 + chlorine, ClCl = C=Cc1ccc(Cl)c(Cc2ccccc2)n1 + hydrogen chloride, Cl: -29.0; -28.3
C=Cc1cccc(Cc2ccccc2)n1 + chlorine, ClCl = C=Cc1cccc(C(Cl)c2ccccc2)n1 + hydrogen chloride, Cl: -27.7; -27.0
C=Cc1cccc(N)n1 + hydrogen bromide, Br = CC(Br)c1cccc(N)n1: -16.2; -5.5
C=Cc1cccc(N)n1 + water, O = Nc1cccc(CCO)n1: -9.1; 2.4
C=Cc1cccc(N)n1 + chlorine, ClCl = C=Cc1cc(Cl)cc(N)n1 + hydrogen chloride, Cl: -29.7; -29.3
C=Cc1cccc(N)n1 + 1,3-butadiene, C=CC=C = Nc1cccc(C2CC=CCC2)n1: -37.8; -23.2
C=Cc1cccc(N)n1 + hydrogen chloride, Cl = Nc1cccc(CCCl)n1: -13.2; -2.7
C=Cc1cccc(N)n1 + chlorine, ClCl = C=Cc1nc(N)ccc1Cl + hydrogen chloride, Cl: -27.6; -27.3
C=Cc1cccc(N)n1 + nitric acid, O[N+](=O)[O-] = C=Cc1ccc([N+](=O)[O-])c(N)n1 + water, O: -31.8; -30.7
C=Cc1cccc(N)n1 + water, O = CC(O)c1cccc(N)n1: -11.2; 0.0
C=Cc1cccc(OC(C)=O)n1 + methane, C = C=Cc1cccc(OC=O)n1 + ethane, CC: 9.5; 9.0
C=Cc1cccc(OC(C)=O)n1 + hydrogen, [H][H] = CCc1cccc(OC(C)=O)n1: -28.6; -20.3
C=Cc1cccc(OC(C)=O)n1 + nitric acid, O[N+](=O)[O-] = C=Cc1nc(OC(C)=O)ccc1[N+](=O)[O-] + water, O: -24.6; -23.2
C=Cc1cccc(OC(C)=O)n1 + hydrogen bromide, Br = CC(=O)Oc1cccc(CCBr)n1: -15.5; -4.7
C=Cc1cccc(OC(C)=O)n1 + water, O = CC(=O)Oc1cccc(C(C)O)n1: -11.0; 0.3
C=Cc1cccc(OC(C)=O)n1 + nitric acid, O[N+](=O)[O-] = C=Cc1cc([N+](=O)[O-])cc(OC(C)=O)n1 + water, O: -27.5; -26.2
C=Cc1cccc(OC(C)=O)n1 + water, O = C=Cc1cccc(O)n1 + acetic acid, CC(=O)O: -7.3; -8.4
C=Cc1cccc(OC(C)=O)n1 + chlorine, ClCl = C=Cc1cc(Cl)cc(OC(C)=O)n1 + hydrogen chloride, Cl: -28.8; -28.4
C=Cc1cccc(OC)n1 + chlorine, ClCl = C=Cc1nc(OC)ccc1Cl + hydrogen chloride, Cl: -27.6; -27.1
C=Cc1cccc(OC)n1 + chlorine, ClCl = C=Cc1cccc(OCCl)n1 + hydrogen chloride, Cl: -29.6; -29.0
C=Cc1cccc(OC)n1 + hydrogen chloride, Cl = COc1cccc(C(C)Cl)n1: -13.6; -2.9
C=Cc1cccc(OC)n1 + water, O = COc1cccc(CCO)n1: -8.8; 2.8
C=Cc1cccc(OC)n1 + water, O = COc1cccc(C(C)O)n1: -10.6; 0.7
C=Cc1cccc(OC)n1 + bromine, BrBr = COc1cccc(C(Br)CBr)n1: -26.9; -15.4
C=Cc1cccc(OC)n1 + hydrogen bromide, Br = COc1cccc(C(C)Br)n1: -16.0; -5.2
C=Cc1cccc(S(C)(=O)=O)n1 + chlorine, ClCl = C=Cc1cc(Cl)cc(S(C)(=O)=O)n1 + hydrogen chloride, Cl: -28.4; -27.9
C=Cc1cccc(S(C)(=O)=O)n1 + hydrogen chloride, Cl = CC(Cl)c1cccc(S(C)(=O)=O)n1: -13.8; -3.0
C=Cc1cccc(S(C)(=O)=O)n1 + water, O = CC(O)c1cccc(S(C)(=O)=O)n1: -10.7; 0.7
C=Cc1cccc(S(C)(=O)=O)n1 + hydrogen bromide, Br = CS(=O)(=O)c1cccc(CCBr)n1: -15.6; -4.6
C=Cc1cccc(S(C)(=O)=O)n1 + hydrogen, [H][H] = CCc1cccc(S(C)(=O)=O)n1: -28.7; -20.3
C=Cc1cccc(S(C)(=O)=O)n1 + bromine, BrBr = CS(=O)(=O)c1cccc(C(Br)CBr)n1: -26.4; -14.6
C=Cc1cccc(S(C)(=O)=O)n1 + hydrogen bromide, Br = CC(Br)c1cccc(S(C)(=O)=O)n1: -16.0; -5.1
C=Cc1cccc(S(C)(=O)=O)n1 + chlorine, ClCl = C=Cc1nc(S(C)(=O)=O)ccc1Cl + hydrogen chloride, Cl: -27.3; -26.9
CC(=O)Nc1cccc(-c2ccccc2)n1 + nitric acid, O[N+](=O)[O-] = CC(=O)Nc1cccc(-c2ccc([N+](=O)[O-])cc2)n1 + water, O: -30.6; -29.2
CC(=O)Nc1cccc(-c2ccccc2)n1 + chlorine, ClCl = CC(=O)Nc1nc(-c2ccccc2)ccc1Cl + hydrogen chloride, Cl: -25.4; -24.2
CC(=O)Nc1cccc(-c2ccccc2)n1 + chlorine, ClCl = CC(=O)Nc1cc(Cl)cc(-c2ccccc2)n1 + hydrogen chloride, Cl: -29.3; -28.8
CC(=O)Nc1cccc(-c2ccccc2)n1 + methane, C = ethane, CC + O=CNc1cccc(-c2ccccc2)n1: 8.9; 8.7
CC(=O)Nc1cccc(-c2ccccc2)n1 + nitric acid, O[N+](=O)[O-] = CC(=O)Nc1cccc(-c2ccccc2[N+](=O)[O-])n1 + water, O: -26.5; -24.8
CC(=O)Nc1cccc(-c2ccccc2)n1 + water, O = acetic acid, CC(=O)O + Nc1cccc(-c2ccccc2)n1: 1.6; 0.2
CC(=O)Nc1cccc(-c2ccccc2)n1 + chlorine, ClCl = O=C(CCl)Nc1cccc(-c2ccccc2)n1 + hydrogen chloride, Cl: -26.3; -25.1
CC(=O)Nc1cccc(C(=O)O)n1 + methylamine, CN = CNC(=O)c1cccc(NC(C)=O)n1 + water, O: -9.5; -9.2
CC(=O)Nc1cccc(C(=O)O)n1 + water, O = acetic acid, CC(=O)O + Nc1cccc(C(=O)O)n1: 0.4; -0.9
CC(=O)Nc1cccc(C(=O)O)n1 + methane, C = ethane, CC + O=CNc1cccc(C(=O)O)n1: 9.3; 9.2
CC(=O)Nc1cccc(C(=O)O)n1 + methanol, CO = COC(=O)c1cccc(NC(C)=O)n1 + water, O: -2.8; -1.7
CC(=O)Nc1cccc(C(=O)O)n1 + nitric acid, O[N+](=O)[O-] = CC(=O)Nc1cc([N+](=O)[O-])cc(C(=O)O)n1 + water, O: -25.3; -24.0
CC(=O)Nc1cccc(C(=O)O)n1 = 2-acetamidopyridine, CC(=O)Nc1ccccn1 + carbon dioxide, O=C=O: -4.0; -15.0
CC(=O)Nc1cccc(C(=O)O)n1 + chlorine, ClCl = CC(=O)Nc1nc(C(=O)O)ccc1Cl + hydrogen chloride, Cl: -23.0; -22.0
CC(=O)Nc1cccc(C(C)(C)C)n1 + chlorine, ClCl = CC(=O)Nc1nc(C(C)(C)C)ccc1Cl + hydrogen chloride, Cl: -25.7; -24.5
CC(=O)Nc1cccc(C(C)(C)C)n1 + methane, C = ethane, CC + CC(=O)Nc1cccc(C(C)C)n1: 4.2; 2.5
CC(=O)Nc1cccc(C(C)(C)C)n1 + chlorine, ClCl = CC(=O)Nc1cccc(C(C)(C)CCl)n1 + hydrogen chloride, Cl: -29.1; -28.3
CC(=O)Nc1cccc(C(C)(C)C)n1 + nitric acid, O[N+](=O)[O-] = CC(=O)Nc1ccc([N+](=O)[O-])c(C(C)(C)C)n1 + water, O: -22.4; -21.0
CC(=O)Nc1cccc(C(C)(C)C)n1 + nitric acid, O[N+](=O)[O-] = CC(=O)Nc1cc([N+](=O)[O-])cc(C(C)(C)C)n1 + water, O: -28.4; -27.0
CC(=O)Nc1cccc(C(C)(C)C)n1 + chlorine, ClCl = CC(C)(C)c1cccc(NC(=O)CCl)n1 + hydrogen chloride, Cl: -26.4; -25.3
CC(=O)Nc1cccc(C(C)(C)C)n1 + chlorine, ClCl = CC(=O)Nc1cc(Cl)cc(C(C)(C)C)n1 + hydrogen chloride, Cl: -29.5; -29.0
CC(=O)Nc1cccc(C(N)=O)n1 + chlorine, ClCl = NC(=O)c1cccc(NC(=O)CCl)n1 + hydrogen chloride, Cl: -26.3; -25.2
CC(=O)Nc1cccc(C(N)=O)n1 + water, O = CC(=O)Nc1cccc(C(=O)O)n1 + ammonia, N: 3.6; 4.0
CC(=O)Nc1cccc(C(N)=O)n1 + water, O = acetic acid, CC(=O)O + NC(=O)c1cccc(N)n1: 0.9; -0.4
CC(=O)Nc1cccc(C(N)=O)n1 + chlorine, ClCl = CC(=O)Nc1ccc(Cl)c(C(N)=O)n1 + hydrogen chloride, Cl: -22.2; -21.7
CC(=O)Nc1cccc(C(N)=O)n1 + nitric acid, O[N+](=O)[O-] = CC(=O)Nc1ccc([N+](=O)[O-])c(C(N)=O)n1 + water, O: -19.9; -18.5
CC(=O)Nc1cccc(C(N)=O)n1 + methane, C = ethane, CC + NC(=O)c1cccc(NC=O)n1: 9.0; 8.8
CC(=O)Nc1cccc(C(N)=O)n1 + nitric acid, O[N+](=O)[O-] = CC(=O)Nc1nc(C(N)=O)ccc1[N+](=O)[O-] + water, O: -23.6; -21.9
CC(=O)Nc1cccc(C(N)=O)n1 + chlorine, ClCl = CC(=O)Nc1nc(C(N)=O)ccc1Cl + hydrogen chloride, Cl: -24.9; -23.6
CC(=O)Nc1cccc(C2CC2)n1 + nitric acid, O[N+](=O)[O-] = CC(=O)Nc1ccc([N+](=O)[O-])c(C2CC2)n1 + water, O: -27.9; -26.5
CC(=O)Nc1cccc(C2CC2)n1 + chlorine, ClCl = CC(=O)Nc1cccc(C2(Cl)CC2)n1 + hydrogen chloride, Cl: -29.5; -28.5
CC(=O)Nc1cccc(C2CC2)n1 + chlorine, ClCl = O=C(CCl)Nc1cccc(C2CC2)n1 + hydrogen chloride, Cl: -28.0; -27.0
CC(=O)Nc1cccc(C2CC2)n1 + chlorine, ClCl = CC(=O)Nc1ccc(Cl)c(C2CC2)n1 + hydrogen chloride, Cl: -29.5; -29.1
CC(=O)Nc1cccc(C2CC2)n1 + water, O = acetic acid, CC(=O)O + Nc1cccc(C2CC2)n1: 1.8; 0.4
CC(=O)Nc1cccc(C2CC2)n1 + chlorine, ClCl = CC(=O)Nc1nc(C2CC2)ccc1Cl + hydrogen chloride, Cl: -27.1; -25.9
CC(=O)Nc1cccc(C2CC2)n1 + hydrogen, [H][H] = CC(=O)Nc1cccc(C(C)C)n1: -37.2; -29.4
CC(=O)Nc1cccc(C2CC2)n1 + hydrogen, [H][H] = CCCc1cccc(NC(C)=O)n1: -35.9; -28.2
CC(=O)Nc1cccc(C=O)n1 + hydrogen cyanide, C#N = CC(=O)Nc1cccc(C(O)C#N)n1: -11.7; -0.5
CC(=O)Nc1cccc(C=O)n1 + chlorine, ClCl = O=Cc1cccc(NC(=O)CCl)n1 + hydrogen chloride, Cl: -26.1; -24.9
CC(=O)Nc1cccc(C=O)n1 + hydroxylamine, NO = CC(=O)Nc1cccc(C=NO)n1 + water, O: -13.4; -12.1
CC(=O)Nc1cccc(C=O)n1 + methane, C = ethane, CC + O=CNc1cccc(C=O)n1: 9.1; 9.0
CC(=O)Nc1cccc(C=O)n1 + water, O = CC(=O)Nc1cccc(C(O)O)n1: -5.4; 6.0
CC(=O)Nc1cccc(C=O)n1 + methanol, CO = COC(O)c1cccc(NC(C)=O)n1: -10.6; 2.3
CC(=O)Nc1cccc(C=O)n1 + water, O = acetic acid, CC(=O)O + Nc1cccc(C=O)n1: 1.2; -0.1
CC(=O)Nc1cccc(C=O)n1 + hydrogen peroxide, OO = CC(=O)Nc1cccc(C(=O)O)n1 + water, O: -87.2; -85.5